**Enthalpies of isomers (calculated, isolated molecules, 298.15 K, ±1.3 kJ/mol)**

C9H13ClN6O2S:

isomer: relative enthalpy (kJ/mol)
C#Cn1nnnc1NC[C@@]1(Cl)C[C@@H](S(C)(=O)=O)CN1: 0.0
C#Cn1nnnc1NC[C@@]1(Cl)C[C@H](S(C)(=O)=O)CN1: 16.7

C11H15F2N5O4S2:

NS(=O)(=O)[C@@]1(C(=O)c2nnsn2)OC[C@@H]2NCCC[C@H]2[C@H]1C(F)F: 30.7
NS(=O)(=O)[C@@]1(C(=O)c2nnsn2)OC[C@@H]2NCCC[C@@H]2[C@H]1C(F)F: 8.4
NS(=O)(=O)[C@@]1(C(=O)c2nnsn2)OC[C@H]2NCCC[C@@H]2[C@H]1C(F)F: 0.0
NS(=O)(=O)[C@@]1(C(=O)c2nnsn2)OC[C@H]2NCCC[C@@H]2[C@@H]1C(F)F: 34.6